# Acidities, computed (gas phase, 298.15 K, from a machine-learned potential, ±1.9 kJ/mol)

## C=CCC(=O)NCS

ion formed,atom,deprotonation enthalpy (kJ/mol)
C=CCC(=O)NC[S-],S,1437
C=CCC(=O)[N-]CS,N,1462
C=C[CH-]C(=O)NCS,C,1479

## SCOCOCS

ion formed,atom,deprotonation enthalpy (kJ/mol)
[S-]COCOCS,S,1438